Conformers of CC(=O)O[C@H]1CCC[C@@H]1[N+](=O)[O-] (calculated, gas phase, atoms numbered as in the SMILES, hydrogens last, ±0.1 kcal/mol)

conformer	shape	energy above the lowest (kcal/mol)
1	C1-C2-O4-C5 -178°; C2-O4-C5-C6 171°; C8-C9-N10-O11 -80°	0.00
2	C1-C2-O4-C5 -178°; C2-O4-C5-C6 171°; C8-C9-N10-O11 101°	0.05
3	C1-C2-O4-C5 -180°; C2-O4-C5-C6 -58°; C8-C9-N10-O11 -62°	1.37
4	C1-C2-O4-C5 -7°; C2-O4-C5-C6 166°; C8-C9-N10-O11 -58°	6.77
5	C1-C2-O4-C5 11°; C2-O4-C5-C6 86°; C8-C9-N10-O11 -74°	7.40